## Conformers of NC(=O)C1CCN(C2CC2)CC1 (calculated, isolated molecules, atoms numbered as in the SMILES, hydrogens last, ±0.1 kcal/mol)

conformer  shape                                                                                             ΔE (kcal/mol)
1          H13-N1-C2-O3 178°; N1-C2-C4-C5 -121°; C6-N7-C8-C9 -83°; C2 on C4 equatorial; C8 on N7 equatorial  0.00
2          H13-N1-C2-O3 178°; N1-C2-C4-C5 63°; C6-N7-C8-C9 -84°; C2 on C4 equatorial; C8 on N7 equatorial    0.88
3          H13-N1-C2-O3 -3°; N1-C2-C4-C5 118°; C6-N7-C8-C9 -151°; C2 on C4 equatorial; C8 on N7 axial        2.15
4          H13-N1-C2-O3 165°; N1-C2-C4-C5 83°; C6-N7-C8-C9 -83°; hydrogen bond N1-H···N7 2.04 Å              4.16
5          H13-N1-C2-O3 0°; N1-C2-C4-C5 60°; C6-N7-C8-C9 148°; C2 on C4 equatorial; C8 on N7 equatorial      5.30